Computed enthalpies of isomers (isolated molecules, 298.15 K, machine-learned potential, ±0.3 kcal/mol)

**C12H14O2S**

isomer: relative enthalpy (kcal/mol)
C=CCc1cccc(/C=C\S(C)(=O)=O)c1: 3.9
C=CCc1cccc(/C=C/S(C)(=O)=O)c1: 0.0

**C20H35NOSi**

C[Si](C)(C)N1CC[C@H]2C[C@H](CC(=O)[C@@H]3CC[C@H]4CC[C@@H]4C3)C[C@H]21: 0.0
C[Si](C)(C)N1CC[C@H]2C[C@H](CC(=O)[C@H]3CC[C@@H]4CC[C@@H]4C3)C[C@@H]21: 5.3
C[Si](C)(C)N1CC[C@H]2C[C@H](CC(=O)[C@@H]3CC[C@@H]4CC[C@H]4C3)C[C@H]21: 0.7
C[Si](C)(C)N1CC[C@H]2C[C@H](CC(=O)[C@@H]3CC[C@H]4CC[C@@H]4C3)C[C@@H]21: 10.2